# Electron affinities of radicals (calculated, gas phase, 298.15 K, machine-learned potential, ±0.02 eV)

radical	anion	electron affinity (eV)
[NH]c1nc2ccccc2[nH]1	[NH-]c1nc2ccccc2[nH]1	2.207
NC1=Nc2ccccc2[N]1	Nc1nc2ccccc2[n-]1	2.628